A relaxed molecule, computed positions (Å). Atoms in the order of the SMILES, hydrogens last

N#CCCC(=O)NO:

atom,x (Å),y (Å),z (Å)
N1,0.448,-0.098,-2.830
C2,0.679,-0.651,-1.841
C3,0.894,-1.321,-0.559
C4,-0.212,-0.950,0.434
C5,-0.102,0.506,0.806
O6,0.893,0.990,1.328
N7,-1.197,1.267,0.568
O8,-1.026,2.632,0.767
H9,0.913,-2.396,-0.724
H10,1.860,-1.018,-0.158
H11,-0.079,-1.529,1.346
H12,-1.193,-1.180,0.021
H13,-1.779,1.080,-0.232
H14,-0.100,2.669,1.071